**Computed electron affinities of radicals (isolated molecules, 298.15 K, machine-learned potential, ±0.02 eV)**

radical	anion	electron affinity (eV)
CC(=O)NCC([NH])CC1CC1	CC(=O)NCC([NH-])CC1CC1	1.542
[CH2]C(=O)NCC(N)CC1CC1	[CH2-]C(=O)NCC(N)CC1CC1	1.638
C=CCNS(=O)(=O)c1cccc([NH])c1	C=CCNS(=O)(=O)c1cccc([NH-])c1	2.325
CC(=O)[N]CC(N)CC1CC1	CC(=O)[N-]CC(N)CC1CC1	2.829
C=CC[N]S(=O)(=O)c1cccc(N)c1	C=CC[N-]S(=O)(=O)c1cccc(N)c1	3.136